# Reaction thermochemistry (computed, isolated molecules, 298.15 K, ±0.6 kcal/mol)

| reaction | reaction enthalpy (kcal/mol) | ΔG (kcal/mol) | log10 K |
| --- | --- | --- | --- |
| Fc1nsnc1Cl + Br = Fc1nsnc1Br + Cl | -1.1 | -1.1 | 0.8 |
| Fc1oc(Cl)cc1Br + Cl = Fc1occc1Br + ClCl | 25.0 | 24.7 | -18.1 |
| O=[N+]([O-])c1noc(F)c1Cl + O = Fc1oncc1Cl + O[N+](=O)[O-] | 17.0 | 15.8 | -11.6 |
| Fc1sc(Cl)c(Br)c1Cl + Br = Fc1sc(Cl)c(Br)c1Br + Cl | -1.8 | -1.8 | 1.3 |
| O=[N+]([O-])c1nc(C(F)F)c(F)s1 + O = Fc1scnc1C(F)F + O[N+](=O)[O-] | 22.5 | 21.1 | -15.5 |
| Fc1snc(Cl)c1OC(F)(F)F + Br = Fc1snc(Br)c1OC(F)(F)F + Cl | -1.0 | -0.9 | 0.7 |
| N#CC#Cc1snnc1[N+](=O)[O-] + O = N#CC#Cc1cnns1 + O[N+](=O)[O-] | 18.4 | 17.1 | -12.5 |
| C#N + CC#Cc1nnns1 = N#CC#Cc1nnns1 + C | -0.3 | 0.9 | -0.6 |